Calculated positions (Å) and forces (eV/Å, ±0.009), distorted molecules. Atoms in the order of the SMILES, hydrogens last

**O=C(/C=C/C1CC1)Cc1ccc(F)cc1**

Energy above the relaxed shape: 2.380 eV

atom x y z Fx Fy Fz
O1 0.355 3.483 -0.731 0.735 -3.502 1.059
C2 0.617 2.297 -0.347 0.302 1.877 -1.534
C3 0.300 1.848 0.995 -0.419 0.635 0.654
C4 0.450 0.637 1.531 1.603 -0.380 -3.318
C5 0.135 0.159 2.794 -1.670 3.383 4.766
C6 -0.410 -1.209 3.061 2.113 -0.220 -3.141
C7 0.986 -0.814 3.499 0.209 -0.847 1.656
C8 1.278 1.259 -1.318 -2.590 3.051 -0.775
C9 0.282 0.288 -1.778 -2.806 -1.044 -2.248
C10 0.475 -1.088 -1.837 7.678 4.816 4.333
C11 -0.417 -1.902 -2.219 -2.477 -9.893 -1.850
C12 -1.586 -1.568 -2.724 -3.670 3.466 -1.987
F13 -2.530 -2.436 -3.175 0.942 0.209 0.508
C14 -1.874 -0.149 -2.877 -4.087 -3.389 -0.737
C15 -0.996 0.694 -2.395 4.350 3.028 2.367
H16 -0.099 2.609 1.615 -0.560 0.737 0.435
H17 0.968 -0.083 0.908 -0.132 -0.356 -0.304
H18 -0.204 1.018 3.508 0.182 -1.648 -1.314
H19 -1.119 -1.269 3.801 -1.583 -0.434 1.203
H20 -0.505 -1.746 2.074 -0.112 0.113 1.639
H21 1.175 -0.736 4.606 -0.460 0.241 -1.358
H22 1.858 -1.139 2.993 0.429 -0.611 -0.571
H23 1.614 1.873 -2.147 0.112 0.028 -0.204
H24 2.083 0.785 -0.928 2.440 -1.362 1.529
H25 1.476 -1.480 -1.371 -1.890 0.611 -1.047
H26 -0.205 -3.072 -2.229 -0.378 2.515 0.195
H27 -2.932 0.203 -3.187 2.054 -0.773 0.211
H28 -1.145 1.775 -2.394 -0.314 -0.249 -0.167

**C=C(CO/C=C\[C@H]1CO1)[Si](C)(C)C**

Energy above the relaxed shape: 3.499 eV

atom x y z Fx Fy Fz
C1 2.090 2.114 0.723 -5.074 -2.331 -0.826
C2 0.529 1.485 0.275 11.818 4.602 4.237
C3 0.413 1.807 -1.038 -2.669 0.312 -4.032
O4 -0.048 0.580 -1.609 -0.431 -0.693 -1.626
C5 0.942 -0.303 -1.902 -0.029 0.075 -0.025
C6 0.689 -1.577 -2.206 -0.004 -0.027 -0.002
C7 -0.661 -2.158 -2.200 0.002 0.044 0.018
C8 -0.983 -3.343 -2.995 0.003 -0.039 -0.028
O9 -0.780 -3.459 -1.588 -0.002 -0.002 -0.003
Si10 -0.242 0.767 1.614 -2.675 -1.838 2.177
C11 -0.049 -1.084 1.510 -0.023 -0.090 0.189
C12 0.214 1.339 3.333 0.275 0.172 -0.200
C13 -2.001 1.254 1.215 -0.442 -0.252 0.523
H14 2.464 2.050 1.737 -0.240 -0.035 0.072
H15 2.737 2.601 0.001 -0.361 -0.132 -0.215
H16 -0.452 2.467 -1.073 -0.245 0.298 -0.789
H17 1.200 2.233 -1.669 0.223 -0.082 0.650
H18 1.951 0.097 -1.891 -0.010 -0.017 0.009
H19 1.519 -2.222 -2.451 0.007 0.000 0.002
H20 -1.469 -1.482 -1.947 0.013 -0.015 -0.005
H21 -0.205 -3.788 -3.605 -0.024 0.010 0.011
H22 -2.000 -3.504 -3.329 0.013 0.003 0.004
H23 -0.323 -1.475 0.531 -0.009 0.037 -0.007
H24 -0.681 -1.569 2.256 0.011 -0.042 0.012
H25 0.984 -1.379 1.706 0.002 -0.001 -0.008
H26 0.137 2.422 3.429 0.007 -0.004 0.010
H27 -0.456 0.887 4.067 -0.028 -0.040 -0.122
H28 1.232 1.046 3.598 -0.004 0.012 0.026
H29 -2.267 0.949 0.202 0.050 -0.026 -0.014
H30 -2.148 2.332 1.297 0.014 0.028 0.004
H31 -2.696 0.769 1.902 -0.167 0.069 -0.039